Bond lengths and angles, calculated (gas phase, atoms numbered as in the SMILES, hydrogens last)

**CC(C)C[Si](C)(C)c1ccnc(NCc2ccccn2)n1**

bond	length (Å)
C1-C2	1.525
C2-C3	1.525
C2-C4	1.534
C4-Si5	1.873
Si5-C6	1.866
Si5-C7	1.869
Si5-C8	1.888
C8:C9	1.390
C9:C10	1.392
C10:N11	1.325
N11:C12	1.346
C12-N13	1.365
N13-C14	1.443
C14-C15	1.513
C15:C16	1.393
C16:C17	1.387
C17:C18	1.389
C18:C19	1.389
C19:N20	1.335
C12:N21	1.336
N21:C8	1.349
N20:C15	1.335
C1-H22	1.090
C1-H23	1.091
C1-H24	1.092
C2-H25	1.095
C3-H26	1.092
C3-H27	1.091
C3-H28	1.090
C4-H29	1.096
C4-H30	1.096
C6-H31	1.091
C6-H32	1.091
C6-H33	1.091
C7-H34	1.091
C7-H35	1.091
C7-H36	1.091
C9-H37	1.080
C10-H38	1.084
N13-H39	1.006
C14-H40	1.091
C14-H41	1.088
C16-H42	1.081
C17-H43	1.081
C18-H44	1.080
C19-H45	1.083

angle	value (degrees)
C1-C2-C3	110.0
C1-C2-C4	111.7
C3-C2-C4	110.5
C2-C4-Si5	117.4
C4-Si5-C6	109.3
C4-Si5-C7	111.0
C4-Si5-C8	109.4
C6-Si5-C7	111.0
C6-Si5-C8	107.2
C7-Si5-C8	108.9
Si5-C8-C9	125.0
Si5-C8-N21	114.3
C9-C8-N21	120.7
C8-C9-C10	117.2

**CS[C@H]1N[C@H]1c1ccc(C#N)cc1**

bond	length (Å)
C1-S2	1.802
S2-C3	1.774
C3-N4	1.457
N4-C5	1.465
C5-C6	1.482
C6:C7	1.394
C7:C8	1.387
C8:C9	1.396
C9-C10	1.434
C10#N11	1.158
C9:C12	1.396
C12:C13	1.386
C5-C3	1.499
C13:C6	1.396
C1-H14	1.088
C1-H15	1.087
C1-H16	1.088
C3-H17	1.084
N4-H18	1.012
C5-H19	1.084
C7-H20	1.079
C8-H21	1.080
C12-H22	1.080
C13-H23	1.082

angle	value (degrees)
C1-S2-C3	97.7
S2-C3-N4	115.4
S2-C3-C5	122.6
N4-C3-C5	59.4
C3-N4-C5	61.7
N4-C5-C6	117.9
N4-C5-C3	58.9
C6-C5-C3	122.9
C5-C6-C7	121.6
C5-C6-C13	119.0
C7-C6-C13	119.4
C6-C7-C8	120.3
C7-C8-C9	119.9
C8-C9-C10	120.0

**CS[C@H]1N[C@@H]1c1ccc(C#N)cc1**

bond	length (Å)
C1-S2	1.804
S2-C3	1.769
C3-N4	1.466
N4-C5	1.469
C5-C6	1.484
C6:C7	1.394
C7:C8	1.386
C8:C9	1.396
C9-C10	1.434
C10#N11	1.158
C9:C12	1.396
C12:C13	1.386
C5-C3	1.486
C13:C6	1.394
C1-H14	1.087
C1-H15	1.087
C1-H16	1.087
C3-H17	1.083
N4-H18	1.015
C5-H19	1.084
C7-H20	1.081
C8-H21	1.080
C12-H22	1.080
C13-H23	1.082

angle	value (degrees)
C1-S2-C3	99.0
S2-C3-N4	120.9
S2-C3-C5	117.3
N4-C3-C5	59.7
C3-N4-C5	60.8
N4-C5-C6	117.5
N4-C5-C3	59.5
C6-C5-C3	121.2
C5-C6-C7	121.1
C5-C6-C13	119.5
C7-C6-C13	119.5
C6-C7-C8	120.3
C7-C8-C9	119.9
C8-C9-C10	120.0